Calculated reaction enthalpies from bond strengths (gas phase, 298.15 K, bond dissociation enthalpies in kJ/mol, ±2 kJ/mol):

O=C(C=CCO)C(F)(F)F + hydrogen bromide, Br → O=C(C=CC(O)Br)C(F)(F)F + hydrogen, [H][H]
Broken: C-H in O=C(C=CCO)C(F)(F)F 282, Br-H in hydrogen bromide, Br 365
Formed: C-Br in O=C(C=CC(O)Br)C(F)(F)F 167, H-H in hydrogen, [H][H] 435
ΔH = 647 - 602 = 45 kJ/mol